Reaction enthalpies from bond strengths (computed, gas phase, 298.15 K, bond dissociation enthalpies in kcal/mol, ±0.5 kcal/mol)

C=CC1C2CCCC12 + [H][H] → C=C + C1CC2CC2C1; broken C-C in C=CC1C2CCCC12 107.9, H-H in [H][H] 104.1; formed C-H in C=C 110.5, C-H in C1CC2CC2C1 107.2; ΔH 212.0 - 217.7 = -5.7 kcal/mol

CCC1C2CCCC12 + CCl → C + CC(Cl)C1C2CCCC21; broken H-C in CCC1C2CCCC12 96.7, C-Cl in CCl 83.6; formed H-C in C 104.7, C-Cl in CC(Cl)C1C2CCCC21 83.9; ΔH 180.3 - 188.6 = -8.3 kcal/mol